Calculated conformers (isolated molecules, atoms numbered as in the SMILES, hydrogens last, machine-learned potential, ±0.4 kJ/mol)

**C[C@@H](Cl)CCl**

{"conformer": "1", "shape": "C1-C2-C4-Cl5 66°", "energy_above_the_lowest_kj_per_mol": 0.0}
{"conformer": "2", "shape": "C1-C2-C4-Cl5 172°", "energy_above_the_lowest_kj_per_mol": 6.0}
{"conformer": "3", "shape": "C1-C2-C4-Cl5 -57°", "energy_above_the_lowest_kj_per_mol": 6.1}

**C[P@@](CF)NC1CCCC1**

{"conformer": "1", "shape": "C1-P2-C3-F4 54°; C1-P2-N5-C6 165°; P2-N5-C6-C7 -167°", "energy_above_the_lowest_kj_per_mol": 0.0}
{"conformer": "2", "shape": "C1-P2-C3-F4 53°; C1-P2-N5-C6 167°; P2-N5-C6-C7 -69°", "energy_above_the_lowest_kj_per_mol": 0.6}
{"conformer": "3", "shape": "C1-P2-C3-F4 54°; C1-P2-N5-C6 97°; P2-N5-C6-C7 -79°", "energy_above_the_lowest_kj_per_mol": 1.8}
{"conformer": "4", "shape": "C1-P2-C3-F4 53°; C1-P2-N5-C6 103°; P2-N5-C6-C7 175°", "energy_above_the_lowest_kj_per_mol": 3.6}
{"conformer": "5", "shape": "C1-P2-C3-F4 55°; C1-P2-N5-C6 160°; P2-N5-C6-C7 56°", "energy_above_the_lowest_kj_per_mol": 4.6}

**CC(=O)n1nnc(S)c1NN**

{"conformer": "1", "shape": "C1-C2-N4-N5 -1°; N6-C7-S8-H15 83°; C7-C9-N10-N11 -24°; C9-N10-N11-H17 73°; hydrogen bond N10-H···O3 2.03 Å", "energy_above_the_lowest_kj_per_mol": 0.0}
{"conformer": "2", "shape": "C1-C2-N4-N5 1°; N6-C7-S8-H15 81°; C7-C9-N10-N11 21°; C9-N10-N11-H17 42°; hydrogen bond N10-H···O3 2.03 Å", "energy_above_the_lowest_kj_per_mol": 0.9}
{"conformer": "3", "shape": "C1-C2-N4-N5 2°; N6-C7-S8-H15 -5°; C7-C9-N10-N11 30°; C9-N10-N11-H17 -82°; hydrogen bond N10-H···O3 2.07 Å", "energy_above_the_lowest_kj_per_mol": 4.6}
{"conformer": "4", "shape": "C1-C2-N4-N5 4°; N6-C7-S8-H15 87°; C7-C9-N10-N11 -128°; C9-N10-N11-H17 36°; hydrogen bond N11-H···O3 2.09 Å", "energy_above_the_lowest_kj_per_mol": 8.2}
{"conformer": "5", "shape": "C1-C2-N4-N5 -4°; N6-C7-S8-H15 80°; C7-C9-N10-N11 127°; C9-N10-N11-H17 81°; hydrogen bond N11-H···O3 2.09 Å", "energy_above_the_lowest_kj_per_mol": 9.2}

**CC(=O)N/C(C)=C/[C@@]1([C@](C)(B(O)O)c2ncsn2)CCNCS1**

{"conformer": "1", "shape": "C1-C2-N4-C5 -4°; C2-N4-C5-C6 58°; C5-C7-C8-C9 92°; C7-C8-C9-C10 -63°; C8-C9-B11-O12 96°; C7 on C8 axial; C9 on C8 equatorial; hydrogen bond O13-H···N15 1.91 Å", "energy_above_the_lowest_kj_per_mol": 0.0}
{"conformer": "2", "shape": "C1-C2-N4-C5 180°; C2-N4-C5-C6 34°; C5-C7-C8-C9 -176°; C7-C8-C9-C10 165°; C8-C9-B11-O12 76°; C7 on C8 equatorial; C9 on C8 axial; hydrogen bond O13-H···N18 1.92 Å", "energy_above_the_lowest_kj_per_mol": 10.1}
{"conformer": "3", "shape": "C1-C2-N4-C5 -2°; C2-N4-C5-C6 -127°; C5-C7-C8-C9 86°; C7-C8-C9-C10 178°; C8-C9-B11-O12 179°; C7 on C8 axial; C9 on C8 equatorial", "energy_above_the_lowest_kj_per_mol": 19.0}
{"conformer": "4", "shape": "C1-C2-N4-C5 -173°; C2-N4-C5-C6 -37°; C5-C7-C8-C9 86°; C7-C8-C9-C10 -49°; C8-C9-B11-O12 117°; C7 on C8 axial; C9 on C8 equatorial", "energy_above_the_lowest_kj_per_mol": 20.5}
{"conformer": "5", "shape": "C1-C2-N4-C5 172°; C2-N4-C5-C6 58°; C5-C7-C8-C9 -92°; C7-C8-C9-C10 -57°; C8-C9-B11-O12 -8°; C7 on C8 axial; C9 on C8 equatorial", "energy_above_the_lowest_kj_per_mol": 22.5}

**CC(=O)N/C(C)=C\[C@@]1([C@@](C)(B(O)O)c2ncsn2)CCNCS1**

{"conformer": "1", "shape": "C1-C2-N4-C5 177°; C2-N4-C5-C6 -29°; C5-C7-C8-C9 175°; C7-C8-C9-C10 -163°; C8-C9-B11-O12 120°; C7 on C8 equatorial; C9 on C8 axial; hydrogen bond O12-H···N18 1.93 Å", "energy_above_the_lowest_kj_per_mol": 0.0}
{"conformer": "2", "shape": "C1-C2-N4-C5 175°; C2-N4-C5-C6 -27°; C5-C7-C8-C9 179°; C7-C8-C9-C10 -68°; C8-C9-B11-O12 20°; C7 on C8 equatorial; C9 on C8 axial", "energy_above_the_lowest_kj_per_mol": 12.3}
{"conformer": "3", "shape": "C1-C2-N4-C5 177°; C2-N4-C5-C6 -26°; C5-C7-C8-C9 -178°; C7-C8-C9-C10 -70°; C8-C9-B11-O12 28°; C7 on C8 equatorial; C9 on C8 axial", "energy_above_the_lowest_kj_per_mol": 18.5}
{"conformer": "4", "shape": "C1-C2-N4-C5 177°; C2-N4-C5-C6 -31°; C5-C7-C8-C9 179°; C7-C8-C9-C10 168°; C8-C9-B11-O12 41°", "energy_above_the_lowest_kj_per_mol": 25.9}
{"conformer": "5", "shape": "C1-C2-N4-C5 -178°; C2-N4-C5-C6 33°; C5-C7-C8-C9 85°; C7-C8-C9-C10 -70°; C8-C9-B11-O12 21°", "energy_above_the_lowest_kj_per_mol": 29.0}